Enthalpies of isomers, calculated (gas phase, 298.15 K, machine-learned potential, ±0.4 kcal/mol):

C10H15F4N3O3:

isomer	relative enthalpy (kcal/mol)
CN[C@]1(C(F)(F)F)CC[C@](C)(O[C@@](O)(F)C#N)[C@H](O)N1	0.0
CN[C@]1(C(F)(F)F)CC[C@](C)(O[C@](O)(F)C#N)[C@@H](O)N1	1.3
CN[C@]1(C(F)(F)F)CC[C@](C)(O[C@@](O)(F)C#N)[C@@H](O)N1	1.6
CN[C@]1(C(F)(F)F)CC[C@@](C)(O[C@](O)(F)C#N)[C@H](O)N1	4.6

C8H13NO4:

isomer	relative enthalpy (kcal/mol)
CC(=O)CCC(=O)NCCC(=O)O	0.0
CCCC(=O)OC(=O)CNC(C)=O	8.0
CC(=O)ON1CCC(C(=O)O)CC1	40.1